## Acidities (computed, gas phase, 298.15 K, machine-learned potential, ±2 kJ/mol)

### C#CC1CCCC(S(C)(=O)=O)C1

ion formed,atom,deprotonation enthalpy (kJ/mol)
C#CC1CCCC(S([CH2-])(=O)=O)C1,C,1522.3
C#CC1CCC[C-](S(C)(=O)=O)C1,C,1527.6
[C-]#CC1CCCC(S(C)(=O)=O)C1,C,1540.4

### C#CC1CCCC([N+](=O)[O-])C1

ion formed,atom,deprotonation enthalpy (kJ/mol)
C#CC1CCC[C-]([N+](=O)[O-])C1,C,1480.3
[C-]#CC1CCCC([N+](=O)[O-])C1,C,1546.3

### C#CC1CCCC(c2ccccc2)C1

ion formed,atom,deprotonation enthalpy (kJ/mol)
[C-]#CC1CCCC(c2ccccc2)C1,C,1574.7

### C=CC1CCCC(C(=O)OC)C1

ion formed,atom,deprotonation enthalpy (kJ/mol)
C=CC1CCC[C-](C(=O)OC)C1,C,1546.5

### C=CC1CCCC(C(C)=O)C1

ion formed,atom,deprotonation enthalpy (kJ/mol)
C=CC1CCCC(C([CH2-])=O)C1,C,1524.6
C=CC1CCC[C-](C(C)=O)C1,C,1531.4

### C=CC1CCCC(C(N)=O)C1

ion formed,atom,deprotonation enthalpy (kJ/mol)
C=CC1CCCC(C([NH-])=O)C1,N,1495.0
C=CC1CCC[C-](C(N)=O)C1,C,1561.6